Calculated enthalpies of isomers (isolated molecules, 298.15 K)

C8H9N3O2 (±0.6 kcal/mol):

isomer: relative enthalpy (kcal/mol)
- COC(=O)[C@H]1CNc2ccnnc21: 0.0
- N[C@H]1CN1c1ccc([N+](=O)[O-])cc1: 63.8
- C#Cc1[nH]c(OC)c(C(N)=O)c1N: 11.8

C3H8NO6P (±0.5 kcal/mol):

- NC(=O)[C@H](O)COP(=O)(O)O: 0.0
- COP(=O)(OC)OC[N+](=O)[O-]: 101.9
- O=[N+]([O-])C[C@H](O)CP(=O)(O)O: 85.4

C6H8O5 (±0.5 kcal/mol):

- O=C(O)CCC(=O)CC(=O)O: 0.0
- COC(=O)C(=O)C(=O)CCO: 46.1
- O=C(O)/C=C/C(=O)OCCO: 27.1
- COC(=O)[C@H]1C[C@@H](O)OC1=O: 13.2
- CC(=O)OCC(=O)OCC=O: 27.4
- O=C(O)C/C=C\OCC(=O)O: 24.7
- COC(=O)[C@H]1O[C@@H]1OC(C)=O: 46.7
- CC(=O)OCC(=O)C(=O)CO: 35.4

C11H24F2N3P (±0.3 kcal/mol):

- CP(C)[C@H]1[C@H](N)NCN1CC(F)(F)C(C)(C)C: 0.0
- CP(C)[C@H]1[C@@H](N)NCN1CC(F)(F)C(C)(C)C: 3.5

C8H13NS (±0.2 kcal/mol):

- C=CC[C@H](C=C)N/C=C/S: 2.3
- C=CC[C@H](C=C)N/C=C\S: 0.0

C16H29N3O2 (±0.3 kcal/mol):

- O=C(N[C@H]1CCCCCN1)[C@H]1CO[C@@H]2CCCCN[C@@H]2C1: 0.3
- O=C(N[C@H]1CCCCCN1)[C@@H]1CO[C@H]2CCCCN[C@@H]2C1: 0.2
- O=C(N[C@H]1CCCCCN1)[C@@H]1CO[C@H]2CCCCN[C@H]2C1: 0.7
- O=C(N[C@H]1CCCCCN1)[C@H]1CO[C@H]2CCCCN[C@H]2C1: 0.0